**Geometry (calculated, isolated molecules, Å, at the energy minimum)**

O=C(N[C@H]1SCOC[C@@H]1F)C1CCC1, C9H14FNO2S

Rotational constants (GHz): 1.410, 0.293, 0.261

28
O=C(N[C@H]1SCOC[C@@H]1F)C1CCC1
S -0.4067 1.3931 -2.2633
C -1.8617 1.2643 -3.3319
H -2.2974 -1.9241 -3.7243
O -0.8690 0.5179 1.4854
H -0.0984 -1.4834 -2.6845
H 2.1439 -0.7305 1.3138
H 1.1575 -0.5948 -0.6501
H -2.7584 1.4199 -2.7241
C -0.7979 -0.0628 -1.2284
H -1.7785 2.0525 -4.0741
H 2.2047 1.0107 4.6204
C 2.0596 1.1906 2.3691
C 2.3351 0.4537 3.6964
H 3.3208 -0.0090 3.6937
F -1.3621 -2.3533 -1.3799
O -1.9381 0.0407 -4.0107
C -1.0187 -1.2488 -2.1465
H 1.3901 -1.6077 3.5291
H 1.2935 1.9539 2.4935
H 2.9008 1.5978 1.8136
C 0.1590 0.0665 1.0171
H -1.6943 0.1381 -0.6415
C -2.1692 -1.0298 -3.1207
H -3.0847 -0.8608 -2.5413
H 0.2580 -0.2377 3.6558
C 1.4094 -0.1133 1.8329
C 1.2363 -0.5559 3.3017
N 0.2661 -0.2880 -0.3012

N#CCCC(=C=O)c1ccccc1, C11H9NO

Rotational constants (GHz): 1.097, 0.516, 0.367

22
N#CCCC(=C=O)c1ccccc1
H 2.9077 1.7868 -0.2677
C 3.1808 -0.1236 0.6682
H -1.2551 1.6006 0.6836
H 0.5866 1.3643 -0.9167
C 2.4509 0.8411 -0.0122
H -1.3563 0.7960 -1.7246
H 4.2063 0.0650 0.9500
C 2.5747 -1.3356 0.9887
H -2.7342 -0.1915 -1.3085
C 1.2557 -1.5745 0.6356
C -0.8855 -0.8623 -0.4535
N -3.6671 3.1523 -0.6160
H -2.6897 0.6484 1.0268
C -3.0030 2.2943 -0.2170
H 3.1281 -2.0943 1.5233
O -1.7925 -3.1728 -0.3659
C -1.8151 0.2351 -0.9091
H 0.7955 -2.5164 0.9085
C 0.5121 -0.6114 -0.0585
C 1.1291 0.6014 -0.3756
C -1.3665 -2.0925 -0.4016
C -2.1624 1.1896 0.2423

N#C/C=N/C(=O)C[C@H]1CO1, C6H6N2O2

Rotational constants (GHz): 2.615, 0.792, 0.703

16
N#C/C=N/C(=O)C[C@H]1CO1
N 1.1247 -0.9282 -1.0317
H -0.0198 2.1097 1.0085
C 0.3724 -0.6640 1.2899
C 0.4361 -0.5029 -2.0092
H 0.9549 -0.5666 2.2053
H -1.6790 -0.3173 2.0110
H -0.1477 0.4138 -1.9806
O 1.8876 0.8449 0.1960
C -0.9049 0.1358 1.4038
H 0.1384 -1.7144 1.1272
C -0.9393 1.5837 1.2269
C 1.1907 -0.1359 0.1356
N 0.3148 -1.8455 -4.2325
H -1.7283 2.1505 1.7018
C 0.3890 -1.2678 -3.2327
O -1.3898 0.7041 0.1808